Computed effects of one substituent (isolated molecules, 298.15 K, machine-learned potential, ±2 kJ/mol):

Bond dissociation enthalpy:

| substituent | molecule | product | bond dissociation enthalpy (kJ/mol) |
| --- | --- | --- | --- |
| isopropyl | CC(C)c1ccnc(S(C)(=O)=O)c1 | CC(C)c1c[c]nc(S(C)(=O)=O)c1 + [H] | 453 |
| dimethylamino | CN(C)c1ccnc(S(C)(=O)=O)c1 | CN(C)c1c[c]nc(S(C)(=O)=O)c1 + [H] | 453 |
| tert-butyl | CC(C)(C)c1ccnc(S(C)(=O)=O)c1 | CC(C)(C)c1c[c]nc(S(C)(=O)=O)c1 + [H] | 453 |
| methyl | Cc1ccnc(S(C)(=O)=O)c1 | Cc1c[c]nc(S(C)(=O)=O)c1 + [H] | 454 |
| ethyl | CCc1ccnc(S(C)(=O)=O)c1 | CCc1c[c]nc(S(C)(=O)=O)c1 + [H] | 454 |
| cyclopropyl | CS(=O)(=O)c1cc(C2CC2)ccn1 | CS(=O)(=O)c1cc(C2CC2)c[c]n1 + [H] | 454 |
| amino | CS(=O)(=O)c1cc(N)ccn1 | CS(=O)(=O)c1cc(N)c[c]n1 + [H] | 454 |
| vinyl | C=Cc1ccnc(S(C)(=O)=O)c1 | C=Cc1c[c]nc(S(C)(=O)=O)c1 + [H] | 455 |
| bromo | CS(=O)(=O)c1cc(Br)ccn1 | CS(=O)(=O)c1cc(Br)c[c]n1 + [H] | 455 |
| acetamido | CC(=O)Nc1ccnc(S(C)(=O)=O)c1 | CC(=O)Nc1c[c]nc(S(C)(=O)=O)c1 + [H] | 456 |
| methylthio | CSc1ccnc(S(C)(=O)=O)c1 | CSc1c[c]nc(S(C)(=O)=O)c1 + [H] | 456 |
| ethynyl | C#Cc1ccnc(S(C)(=O)=O)c1 | C#Cc1c[c]nc(S(C)(=O)=O)c1 + [H] | 456 |
| chloro | CS(=O)(=O)c1cc(Cl)ccn1 | CS(=O)(=O)c1cc(Cl)c[c]n1 + [H] | 456 |
| acetoxy | CC(=O)Oc1ccnc(S(C)(=O)=O)c1 | CC(=O)Oc1c[c]nc(S(C)(=O)=O)c1 + [H] | 456 |
| hydroxy | CS(=O)(=O)c1cc(O)ccn1 | CS(=O)(=O)c1cc(O)c[c]n1 + [H] | 456 |
| fluoro | CS(=O)(=O)c1cc(F)ccn1 | CS(=O)(=O)c1cc(F)c[c]n1 + [H] | 457 |
| acetyl | CC(=O)c1ccnc(S(C)(=O)=O)c1 | CC(=O)c1c[c]nc(S(C)(=O)=O)c1 + [H] | 457 |
| carbamoyl | CS(=O)(=O)c1cc(C(N)=O)ccn1 | CS(=O)(=O)c1cc(C(N)=O)c[c]n1 + [H] | 457 |
| cyano | CS(=O)(=O)c1cc(C#N)ccn1 | CS(=O)(=O)c1cc(C#N)c[c]n1 + [H] | 458 |
| nitro | CS(=O)(=O)c1cc([N+](=O)[O-])ccn1 | CS(=O)(=O)c1cc([N+](=O)[O-])c[c]n1 + [H] | 459 |

Deprotonation enthalpy:

| substituent | molecule | product | deprotonation enthalpy (kJ/mol) |
| --- | --- | --- | --- |
| nitro | O=[N+]([O-])CCc1cccc(C(F)(F)F)c1 | O=[N+]([O-])[CH-]Cc1cccc(C(F)(F)F)c1 | 1449 |
| formyl | O=CCCc1cccc(C(F)(F)F)c1 | O=C[CH-]Cc1cccc(C(F)(F)F)c1 | 1475 |
| acetyl | CC(=O)CCc1cccc(C(F)(F)F)c1 | CC(=O)[CH-]Cc1cccc(C(F)(F)F)c1 | 1487 |
| carboxy | O=C(O)CCc1cccc(C(F)(F)F)c1 | O=C(O)[CH-]Cc1cccc(C(F)(F)F)c1 | 1499 |
| methylsulfonyl | CS(=O)(=O)CCc1cccc(C(F)(F)F)c1 | CS(=O)(=O)[CH-]Cc1cccc(C(F)(F)F)c1 | 1509 |
| methoxycarbonyl | COC(=O)CCc1cccc(C(F)(F)F)c1 | COC(=O)[CH-]Cc1cccc(C(F)(F)F)c1 | 1512 |
| carbamoyl | NC(=O)CCc1cccc(C(F)(F)F)c1 | NC(=O)[CH-]Cc1cccc(C(F)(F)F)c1 | 1524 |
| cyano | N#CCCc1cccc(C(F)(F)F)c1 | N#C[CH-]Cc1cccc(C(F)(F)F)c1 | 1525 |